## Tautomers (computed, gas phase, 298.15 K, from a machine-learned potential, ±0.6 kcal/mol)

tautomer A: tautomer B; ΔH (A to B) (kcal/mol); ΔG (A to B) (kcal/mol)
- OCc1ccc2c[nH]nc2c1: OCc1ccc2cn[nH]c2c1; -3.7; -4.0
- C=C(COC=CCC(=O)O)NC(C)=O: CC(=O)N=C(C)COC=CC=C(O)O; 24.5; 23.6
- C=C(COC=CCC(=O)O)NC(C)=O: C=C(COC=CCC(=O)O)N=C(C)O; 12.9; 12.7
- C=C(COC=CCC(=O)O)NC(C)=O: CC(=O)N=C(C)COC=CCC(=O)O; 5.6; 4.2
- C=C(COC=CCC(=O)O)NC(C)=O: C=C(COC=CC=C(O)O)N=C(C)O; 35.0; 34.9
- NC(=O)NC(=S)Nc1ccc([N+](=O)[O-])cc1: N=C(O)NC(=S)Nc1ccc([N+](=O)[O-])cc1; 15.8; 16.1
- NC(=O)NC(=S)Nc1ccc([N+](=O)[O-])cc1: NC(=O)NC(S)=Nc1ccc([N+](=O)[O-])cc1; 7.7; 6.8
- NC(=O)NC(=S)Nc1ccc([N+](=O)[O-])cc1: N=C(O)NC(S)=Nc1ccc([N+](=O)[O-])cc1; 24.1; 23.2
- NC(=O)NC(=S)Nc1ccc([N+](=O)[O-])cc1: NC(O)=NC(S)=Nc1ccc([N+](=O)[O-])cc1; 13.7; 13.0
- NCC1CC(C2CC2)CCC1=O: NCC1=C(O)CCC(C2CC2)C1; 6.5; 6.7
- NCC1CC(C2CC2)CCC1=O: NCC1CC(C2CC2)CC=C1O; 10.6; 10.5
- Nc1nc2ccc(S)cc2[nH]1: N=C1N=C2CC(S)=CC=C2N1; 27.8; 27.9
- Nc1nc2ccc(S)cc2[nH]1: NC1=NC2=CC=C(S)CC2=N1; 23.3; 23.3
- Nc1nc2ccc(S)cc2[nH]1: Nc1nc2c([nH]1)=CCC(=S)C=2; 24.3; 24.8
- Nc1nc2ccc(S)cc2[nH]1: Nc1nc2c([nH]1)C=CC(=S)C2; 21.5; 21.9